Isomers (calculated, gas phase, 298.15 K, ±0.4 kcal/mol)

C9H12N2:

isomer: ΔH relative to the lowest isomer listed (kcal/mol)
C=Cc1ncccc1N(C)C: 23.8
NCc1ncccc1C1CC1: 21.4
C=Cc1cccnc1N(C)C: 19.6
C=CCc1cccnc1CN: 15.6
C=CCNc1cccc(N)c1: 12.6
C=Cc1cccc(NCN)c1: 12.3
C/N=C(\C)Cc1ccncc1: 12.0
Nc1ncccc1C1CCC1: 9.3
NC/C=C/c1cccc(N)c1: 8.0
C/N=C/Cc1ccc(N)cc1: 7.9
C/N=C(\C)c1ccc(N)cc1: 4.3
CC(C)(C)c1ccc(C#N)[nH]1: 0.0

C13H15BrN6O3:

CC(C)OC(=O)c1coc(NC[C@@]2(Br)c3ncnnc3[C@@H]2N)n1: 0.4
CC(C)OC(=O)c1coc(NC[C@@]2(Br)c3ncnnc3[C@H]2N)n1: 0.0